Calculated tautomers (gas phase, 298.15 K, ±1 to 3 kJ/mol)

tautomer A: tautomer B, ΔH (A to B) (kJ/mol), ΔG (A to B) (kJ/mol)
N=C1CCC(N)=N1: Nc1ccc(N)[nH]1, 40.4, 37.4
N=C1CC=C(N)N1: Nc1ccc(N)[nH]1, -10.2, -15.7
NC1=CCC(N)=N1: Nc1ccc(N)[nH]1, 7.4, 2.1
N=C1CCC(=N)N1: Nc1ccc(N)[nH]1, 38.4, 32.8
CC(=O)N=c1ccc2ccc(C(C)=O)cc2[nH]1: CC(=O)Nc1ccc2ccc(C(C)=O)cc2n1, -22.4, -24.4
CC(=O)c1ccc2ccc(N=C(C)O)nc2c1: CC(=O)Nc1ccc2ccc(C(C)=O)cc2n1, -22.7, -26.2
C=C(O)N=c1ccc2ccc(C(C)=O)cc2[nH]1: CC(=O)Nc1ccc2ccc(C(C)=O)cc2n1, -122.9, -126.5
C=C(O)N=c1ccc2ccc(C(=C)O)cc2[nH]1: CC(=O)Nc1ccc2ccc(C(C)=O)cc2n1, -170.2, -175.6
O=C(CO)CC(=O)CCCl: O=CC(O)CC(=O)CCCl, 6.1, 8.9
OCC(O)=CC(O)=CCCl: O=CC(O)CC(=O)CCCl, -50.6, -52.2
O=C(C=C(O)CCCl)CO: O=CC(O)CC(=O)CCCl, 23.7, 20.6
O=C(C=C(O)CO)CCCl: O=CC(O)CC(=O)CCCl, 11.7, 11.5
CC(O)=NCC#CS(C)(=O)=O: CC(=O)NCC#CS(C)(=O)=O, -48.9, -52.6
C=C(O)NCC#CS(C)(=O)=O: CC(=O)NCC#CS(C)(=O)=O, -100.5, -104.6
C(=Cc1nn[nH]n1)c1ccccc1: C(=Cc1nnn[nH]1)c1ccccc1, 7.9, 7.2
C(Cc1ccccc1)=C1N=NN=N1: C(=Cc1nnn[nH]1)c1ccccc1, -106.5, -106.2
CC(=N)NO: CC(N)N=O, 57.6, 57.1
CC(N)=NO: CC(N)N=O, 101.0, 99.5
[O-][N+](O)=C1CCCNC1: O=[N+]([O-])C1CCCNC1, -54.3, -51.8